Computed acidities (gas phase, 298.15 K, machine-learned potential, ±0.5 kcal/mol)

**CCC(N)C(=O)NCC(=O)OC**

ion formed	atom	deprotonation enthalpy (kcal/mol)
CCC(N)C(=O)[N-]CC(=O)OC	N	351.8
CCC(N)C(=O)N[CH-]C(=O)OC	C	359.4
CC[C-](N)C(=O)NCC(=O)OC	C	373.8
CCC([NH-])C(=O)NCC(=O)OC	N	377.4

**CC(=O)Oc1ccc2ccc(N(C)C)cc2n1**

ion formed	atom	deprotonation enthalpy (kcal/mol)
[CH2-]C(=O)Oc1ccc2ccc(N(C)C)cc2n1	C	358.4

**CC(=O)Nc1cscc1S**

ion formed	atom	deprotonation enthalpy (kcal/mol)
CC(=O)Nc1cscc1[S-]	S	327.1
CC(=O)[N-]c1cscc1S	N	340.5

**O=C([SiH3])C=CCO**

ion formed	atom	deprotonation enthalpy (kcal/mol)
O=C([SiH3])C=CC[O-]	O	359.8

**OCc1ccc(C2CC2)o1**

ion formed	atom	deprotonation enthalpy (kcal/mol)
[O-]Cc1ccc(C2CC2)o1	O	371.1

**C#Cc1cc(C(C)(C)C)n[nH]1**

ion formed	atom	deprotonation enthalpy (kcal/mol)
C#Cc1cc(C(C)(C)C)n[n-]1	N	345.1
[C-]#Cc1cc(C(C)(C)C)n[nH]1	C	364.4

**CC#CC1OC1C#N**

ion formed	atom	deprotonation enthalpy (kcal/mol)
CC#CC1O[C-]1C#N	C	368.3

**COC(=O)C(N)C(=O)NCc1ccc(F)cc1**

ion formed	atom	deprotonation enthalpy (kcal/mol)
COC(=O)[C-](N)C(=O)NCc1ccc(F)cc1	C	343.0
COC(=O)C(N)C(=O)[N-]Cc1ccc(F)cc1	N	344.4
COC(=O)C([NH-])C(=O)NCc1ccc(F)cc1	N	368.4